**Reaction enthalpies from bond strengths (calculated, gas phase, 298.15 K, bond dissociation enthalpies in kJ/mol, from a machine-learned potential, ±2 kJ/mol)**

CC(=O)c1conn1 + O -> CC(=O)O + c1conn1: ΔH -24 kJ/mol
  broken: C-C in CC(=O)c1conn1 448, O-H in O 496
  formed: C-O in CC(=O)O 457, C-H in c1conn1 511